## Calculated reaction enthalpies from bond strengths (isolated molecules, 298.15 K, bond dissociation enthalpies in kJ/mol, machine-learned potential, ±2 kJ/mol)

C#CCC(=O)SC + methane (C) -> propyne (C#CC) + CSC(C)=O: ΔH -2 kJ/mol
  broken: C-C in C#CCC(=O)SC 494, C-H in methane (C) 438
  formed: C-C in propyne (C#CC) 528, C-H in CSC(C)=O 406

CCc1cc(Cl)n[nH]1 + hydrogen fluoride (F) -> fluoromethane (CF) + Cc1cc(Cl)n[nH]1: ΔH 57 kJ/mol
  broken: C-C in CCc1cc(Cl)n[nH]1 325, F-H in hydrogen fluoride (F) 570
  formed: C-F in fluoromethane (CF) 461, C-H in Cc1cc(Cl)n[nH]1 377

C=Cc1csc(C(C)C)n1 + bromine (BrBr) -> C=Cc1csc(Br)n1 + CC(C)Br: ΔH -4 kJ/mol
  broken: C-C in C=Cc1csc(C(C)C)n1 429, Br-Br in bromine (BrBr) 192
  formed: C-Br in C=Cc1csc(Br)n1 327, C-Br in CC(C)Br 298

CC(=O)Cc1cc(C(C)=O)no1 + chlorine (ClCl) -> hydrogen chloride (Cl) + CC(=O)Cc1cc(C(=O)CCl)no1: ΔH -97 kJ/mol
  broken: H-C in CC(=O)Cc1cc(C(C)=O)no1 401, Cl-Cl in chlorine (ClCl) 242
  formed: H-Cl in hydrogen chloride (Cl) 431, C-Cl in CC(=O)Cc1cc(C(=O)CCl)no1 309